**Computed conformers (gas phase, atoms numbered as in the SMILES, hydrogens last, ±0.1 kcal/mol)**

**CC(=O)[C@H]1S[C@@H]([N+](=O)[O-])CC[C@H]1S**

conformer	shape	relative energy (kcal/mol)
1	C1-C2-C4-S5 59°; S5-C6-N7-O8 -166°; C11-C12-S13-H24 61°; C2 on C4 axial; N7 on C6 axial; S13 on C12 equatorial	0.00
2	C1-C2-C4-S5 57°; S5-C6-N7-O8 20°; C11-C12-S13-H24 -109°; C2 on C4 axial; N7 on C6 axial; S13 on C12 equatorial	1.85
3	C1-C2-C4-S5 -178°; S5-C6-N7-O8 -165°; C11-C12-S13-H24 84°; C2 on C4 equatorial; N7 on C6 equatorial; S13 on C12 axial	3.06
4	C1-C2-C4-S5 -7°; S5-C6-N7-O8 -168°; C11-C12-S13-H24 72°; C2 on C4 equatorial; N7 on C6 equatorial; S13 on C12 axial	3.08
5	C1-C2-C4-S5 68°; S5-C6-N7-O8 -136°; C11-C12-S13-H24 65°	4.50

**CC(=O)[C@H]1S[C@@H]([N+](=O)[O-])CC[C@@H]1S**

conformer	shape	relative energy (kcal/mol)
1	C1-C2-C4-S5 46°; S5-C6-N7-O8 39°; C11-C12-S13-H24 81°; C2 on C4 axial; N7 on C6 axial; S13 on C12 axial	0.00
2	C1-C2-C4-S5 83°; S5-C6-N7-O8 12°; C11-C12-S13-H24 165°; C2 on C4 equatorial; N7 on C6 equatorial; S13 on C12 equatorial	1.70
3	C1-C2-C4-S5 63°; S5-C6-N7-O8 -137°; C11-C12-S13-H24 -62°	1.87
4	C1-C2-C4-S5 64°; S5-C6-N7-O8 43°; C11-C12-S13-H24 161°	2.86
5	C1-C2-C4-S5 95°; S5-C6-N7-O8 13°; C11-C12-S13-H24 -44°; C2 on C4 equatorial; N7 on C6 equatorial; S13 on C12 equatorial	2.86

**CC(=O)[C@H]1S[C@H]2COCC[C@@]2(O)C[C@@H]1NS(=O)(=O)C1CC1**

conformer	shape	relative energy (kcal/mol)
1	C1-C2-C4-S5 -40°; C10-C11-O12-H33 174°; C13-C14-N15-S16 118°; C14-N15-S16-O17 159°; N15-S16-C19-C20 152°; C2 on C4 equatorial; C7 on C6 equatorial; C10 on C11 axial; O12 on C11 equatorial; N15 on C14 equatorial; S5 on C6 axial; O12 on C11 axial; C13 on C11 equatorial	0.00
2	C1-C2-C4-S5 63°; C10-C11-O12-H33 72°; C13-C14-N15-S16 87°; C14-N15-S16-O17 -45°; N15-S16-C19-C20 150°; C2 on C4 equatorial; C7 on C6 equatorial; C10 on C11 axial; O12 on C11 equatorial; N15 on C14 equatorial; S5 on C6 axial; O12 on C11 axial; C13 on C11 equatorial	0.03
3	C1-C2-C4-S5 78°; C10-C11-O12-H33 -52°; C13-C14-N15-S16 -61°; C14-N15-S16-O17 -18°; N15-S16-C19-C20 148°; hydrogen bond O12-H···O8 2.09 Å	0.43
4	C1-C2-C4-S5 -45°; C10-C11-O12-H33 -46°; C13-C14-N15-S16 114°; C14-N15-S16-O17 159°; N15-S16-C19-C20 154°; C2 on C4 equatorial; C7 on C6 equatorial; C10 on C11 axial; O12 on C11 equatorial; N15 on C14 equatorial; S5 on C6 axial; O12 on C11 axial; C13 on C11 equatorial	0.86
5	C1-C2-C4-S5 105°; C10-C11-O12-H33 -52°; C13-C14-N15-S16 -50°; C14-N15-S16-O17 89°; N15-S16-C19-C20 -85°; hydrogen bond O12-H···O8 2.09 Å	4.13

**CC(=O)[C@H]1S[C@@H]2COCC[C@]2(O)C[C@H]1NS(=O)(=O)C1CC1**

conformer	shape	relative energy (kcal/mol)
1	C1-C2-C4-S5 77°; C10-C11-O12-H33 -172°; C13-C14-N15-S16 -157°; C14-N15-S16-O17 -24°; N15-S16-C19-C20 -87°; C2 on C4 axial; C7 on C6 equatorial; C10 on C11 axial; O12 on C11 equatorial; N15 on C14 equatorial; S5 on C6 axial; O12 on C11 axial; C13 on C11 equatorial	0.00
2	C1-C2-C4-S5 53°; C10-C11-O12-H33 -73°; C13-C14-N15-S16 -84°; C14-N15-S16-O17 138°; N15-S16-C19-C20 -83°; C2 on C4 axial; C7 on C6 equatorial; C10 on C11 axial; O12 on C11 equatorial; N15 on C14 equatorial; S5 on C6 axial; O12 on C11 axial; C13 on C11 equatorial; hydrogen bond N15-H···O3 2.23 Å	2.01
3	C1-C2-C4-S5 78°; C10-C11-O12-H33 52°; C13-C14-N15-S16 -174°; C14-N15-S16-O17 41°; N15-S16-C19-C20 150°; hydrogen bond O12-H···O8 2.08 Å	2.52
4	C1-C2-C4-S5 76°; C10-C11-O12-H33 52°; C13-C14-N15-S16 -102°; C14-N15-S16-O17 -41°; N15-S16-C19-C20 79°; hydrogen bond O12-H···O8 2.08 Å	3.90
5	C1-C2-C4-S5 -19°; C10-C11-O12-H33 -66°; C13-C14-N15-S16 -102°; C14-N15-S16-O17 174°; N15-S16-C19-C20 156°; C2 on C4 axial; C7 on C6 equatorial; C10 on C11 axial; O12 on C11 equatorial; N15 on C14 equatorial; S5 on C6 axial; O12 on C11 axial; C13 on C11 equatorial; hydrogen bond N15-H···O3 2.03 Å	5.35

**CC(=O)[C@H]1SC[C@H]2OCCC[C@]2(Cl)[C@H]1C**

conformer	shape	relative energy (kcal/mol)
1	C1-C2-C4-S5 -12°; C2 on C4 axial; O8 on C7 equatorial; C11 on C12 equatorial; Cl13 on C12 axial; C15 on C14 equatorial; C6 on C7 equatorial; Cl13 on C12 axial; C14 on C12 equatorial	0.00
2	C1-C2-C4-S5 167°; C2 on C4 axial; O8 on C7 equatorial; C11 on C12 equatorial; Cl13 on C12 axial; C15 on C14 equatorial; C6 on C7 equatorial; Cl13 on C12 axial; C14 on C12 equatorial	1.98
3	C1-C2-C4-S5 79°; C2 on C4 axial; O8 on C7 equatorial; C11 on C12 equatorial; Cl13 on C12 axial; C15 on C14 equatorial; C6 on C7 equatorial; Cl13 on C12 axial; C14 on C12 equatorial	3.37
4	C1-C2-C4-S5 -19°	5.66

**CC(=O)[C@H]1SC[C@H]2OCCC[C@]2(Cl)[C@@H]1C**

conformer	shape	relative energy (kcal/mol)
1	C1-C2-C4-S5 172°; C2 on C4 axial; O8 on C7 equatorial; C11 on C12 equatorial; Cl13 on C12 axial; C15 on C14 axial; C6 on C7 equatorial; Cl13 on C12 axial; C14 on C12 equatorial	0.00
2	C1-C2-C4-S5 -55°	3.16
3	C1-C2-C4-S5 79°	4.25
4	C1-C2-C4-S5 174°	7.04